Computed positions (pm), molecules relaxed and distorted. Atoms in the order of the SMILES, hydrogens last

# NC/C=N/C(=O)CCc1ccccc1

69 zJ higher:
N1: at (-283.5, -252.9, -97.7)
C2: at (-166.9, -240.1, -6.6)
C3: at (-131.5, -101.7, 36.2)
N4: at (-201.2, 1.9, -1.1)
C5: at (-162.1, 119.6, 49.3)
O6: at (-180.9, 157.8, 164.5)
C7: at (-104.0, 215.8, -52.9)
C8: at (43.6, 249.8, -15.4)
C9: at (126.1, 127.2, 5.4)
C10: at (163.6, 80.5, 130.1)
C11: at (235.3, -40.3, 144.1)
C12: at (266.9, -115.8, 37.4)
C13: at (224.9, -72.5, -91.5)
C14: at (158.5, 45.0, -106.1)
H15: at (-272.5, -192.6, -177.3)
H16: at (-368.6, -218.2, -48.3)
H17: at (-181.3, -301.6, 82.0)
H18: at (-77.5, -284.3, -57.3)
H19: at (-50.3, -93.5, 108.6)
H20: at (-159.5, 307.4, -55.1)
H21: at (-107.9, 170.5, -154.0)
H22: at (40.5, 308.8, 74.8)
H23: at (87.5, 316.5, -89.9)
H24: at (136.1, 143.0, 217.4)
H25: at (265.8, -65.8, 244.9)
H26: at (319.5, -206.4, 46.9)
H27: at (250.1, -135.8, -177.0)
H28: at (128.3, 76.9, -209.0)

Relaxed:
N1: at (-283.1, -254.1, -95.6)
C2: at (-168.6, -241.8, -8.1)
C3: at (-133.9, -103.3, 38.5)
N4: at (-198.4, -1.4, -1.2)
C5: at (-161.6, 124.8, 48.4)
O6: at (-179.3, 157.6, 163.3)
C7: at (-101.5, 217.6, -54.9)
C8: at (43.2, 250.8, -15.3)
C9: at (125.3, 125.8, 2.3)
C10: at (164.0, 83.5, 129.4)
C11: at (233.4, -36.0, 146.6)
C12: at (264.3, -115.2, 36.7)
C13: at (226.4, -73.7, -90.7)
C14: at (157.8, 45.9, -107.5)
H15: at (-270.7, -193.4, -175.6)
H16: at (-365.4, -219.0, -48.3)
H17: at (-183.7, -303.8, 80.6)
H18: at (-80.2, -282.7, -57.7)
H19: at (-49.0, -94.0, 106.9)
H20: at (-161.1, 308.9, -57.9)
H21: at (-104.7, 170.6, -153.0)
H22: at (42.1, 307.2, 77.8)
H23: at (86.9, 314.5, -92.3)
H24: at (138.3, 144.0, 215.3)
H25: at (262.6, -67.1, 246.0)
H26: at (317.9, -208.1, 49.9)
H27: at (250.9, -134.4, -176.8)
H28: at (128.5, 77.4, -206.9)

# C=CO[C@H](/C=C\F)C(C)C

Relaxed:
C1: at (-211.5, -44.0, 201.1)
C2: at (-175.3, 78.9, 163.9)
O3: at (-77.8, 115.7, 77.3)
C4: at (-1.0, 11.7, 16.7)
C5: at (99.7, -38.8, 115.3)
C6: at (115.7, -165.2, 151.2)
F7: at (39.5, -263.5, 100.1)
C8: at (64.0, 72.0, -107.7)
C9: at (150.7, -31.8, -178.1)
C10: at (-42.3, 126.0, -202.5)
H11: at (-163.6, -134.2, 166.6)
H12: at (-293.6, -53.4, 270.2)
H13: at (-225.5, 166.6, 202.2)
H14: at (-67.9, -69.1, -14.3)
H15: at (164.8, 34.3, 161.5)
H16: at (187.9, -202.1, 222.5)
H17: at (127.1, 154.8, -74.2)
H18: at (193.3, 10.5, -269.0)
H19: at (90.7, -118.5, -206.6)
H20: at (232.2, -66.6, -115.1)
H21: at (-103.8, 201.6, -154.4)
H22: at (4.5, 170.0, -290.6)
H23: at (-107.5, 45.1, -236.2)

51 zJ higher:
C1: at (-213.6, -44.9, 200.3)
C2: at (-172.9, 78.0, 163.4)
O3: at (-78.5, 116.7, 74.5)
C4: at (0.0, 10.9, 17.0)
C5: at (99.9, -37.2, 116.3)
C6: at (116.7, -169.0, 150.8)
F7: at (41.9, -266.5, 100.9)
C8: at (61.8, 72.6, -107.7)
C9: at (151.0, -31.4, -176.4)
C10: at (-46.3, 126.2, -203.7)
H11: at (-162.8, -131.6, 170.9)
H12: at (-295.1, -52.4, 271.9)
H13: at (-220.3, 166.9, 206.9)
H14: at (-65.9, -67.8, -13.0)
H15: at (165.3, 36.0, 159.7)
H16: at (187.4, -203.8, 220.6)
H17: at (126.1, 151.1, -72.4)
H18: at (189.1, 12.0, -269.0)
H19: at (92.8, -117.6, -207.4)
H20: at (231.7, -65.4, -115.3)
H21: at (-104.0, 204.3, -153.2)
H22: at (5.1, 168.5, -287.6)
H23: at (-105.6, 49.3, -235.4)